Computed electron affinities of radicals (isolated molecules, 298.15 K, ±0.4 kcal/mol):

radical	anion	electron affinity (kcal/mol)
N[CH]C(=O)CCl	N[CH-]C(=O)CCl	32.9
[NH]CC(=O)CCl	[NH-]CC(=O)CCl	39.6
NCC(=O)[CH]Cl	NCC(=O)[CH-]Cl	51.3